**Calculated bonds broken and formed (isolated molecules, 298.15 K, bond dissociation enthalpies in kcal/mol, ±0.5 kcal/mol)**

CCc1ccc(Cl)nc1 + F -> CCc1cnc(Cl)c(F)c1 + [H][H]; broken C-H in CCc1ccc(Cl)nc1 114.2, F-H in F 136.3; formed C-F in CCc1cnc(Cl)c(F)c1 124.6, H-H in [H][H] 104.1; ΔH 250.5 - 228.7 = 21.8 kcal/mol